**Bonds broken and formed (calculated, isolated molecules, 298.15 K, bond dissociation enthalpies in kcal/mol, ±0.6 kcal/mol)**

N#CCC(Cc1ccc(N)cc1)C(=O)O + hydrogen fluoride, F -> Nc1ccc(CC(F)C(=O)O)cc1 + acetonitrile, CC#N; broken C-C in N#CCC(Cc1ccc(N)cc1)C(=O)O 76.2, F-H in hydrogen fluoride, F 136.3; formed C-F in Nc1ccc(CC(F)C(=O)O)cc1 104.5, C-H in acetonitrile, CC#N 96.3; ΔH 212.5 - 200.8 = 11.7 kcal/mol

CN(C)c1ccnc(Cl)n1 + water, O -> CN(C)c1ccnc(O)n1 + hydrogen chloride, Cl; broken C-Cl in CN(C)c1ccnc(Cl)n1 93.5, O-H in water, O 118.6; formed C-O in CN(C)c1ccnc(O)n1 117.8, Cl-H in hydrogen chloride, Cl 103.0; ΔH 212.1 - 220.8 = -8.7 kcal/mol